Geometry and vibrations (calculated, isolated molecules, Å, at the energy minimum)

FC(F)(F)[C@@H]1C[C@H]2CCS[C@H]2C1, C8H11F3S:

23
C8H11F3S
C -0.7839 -0.6683 0.4360
C -0.2354 0.6345 1.0681
C -0.3413 0.8969 -1.3538
C 2.0991 -0.0266 1.3032
H -1.0526 1.1986 1.5174
C -0.4391 -0.5977 -1.0593
H -0.3594 -1.5563 0.9022
H -1.8643 -0.7201 0.5646
F -1.5036 -2.6198 -1.6162
H 3.0211 0.0788 1.8696
F -1.1038 -1.2390 -3.2236
H 0.5285 -1.0639 -1.2502
H -1.3438 1.3275 -1.4175
S 2.1580 1.1013 -0.1192
H 2.0165 -1.0583 0.9612
F -2.6721 -0.8208 -1.8079
H 0.2231 2.5118 0.0041
C -1.4312 -1.3173 -1.9271
H 0.5828 -0.3505 2.8276
C 0.8695 0.4011 2.0903
C 0.3569 1.4386 -0.1105
H 0.1893 1.1186 -2.2766
H 1.0858 1.3309 2.6175

Vibrational wavenumbers, cm⁻¹: 43, 69, 110, 139, 192, 245, 315, 339, 384, 425, 457, 487, 567, 579, 594, 651, 702, 711, 760, 823, 852, 877, 911, 951, 953, 979, 1007, 1021, 1064, 1078, 1112, 1138, 1150, 1184, 1195, 1208, 1230, 1260, 1273, 1300, 1302, 1310, 1316, 1337, 1352, 1358, 1370, 1432, 1487, 1490, 1499, 1511, 3044, 3046, 3055, 3064, 3073, 3077, 3097, 3100, 3116, 3125, 3126
Zero-point energy: 5.023 eV
Entropy at 298.15 K (vibrations below 60 cm^-1 counted as 60): 427.1 J/(mol K)
Rotational constants (GHz): 1.665, 0.499, 0.467

FC(F)(F)[C@@H]1C[C@@H]2CNCO[C@@H]2S1, C7H10F3NOS:

23
C7H10F3NOS
N -0.7176 2.2120 0.8101
H 0.5948 2.2642 2.4176
H 0.7597 0.5500 -0.9795
C -0.1470 1.6072 1.9760
C -1.6411 1.2957 0.1532
H 0.0901 -2.3342 -1.6021
H -0.9517 1.4202 2.6957
C 0.6332 -1.5930 -1.0168
C -0.0053 -0.2091 -1.1439
F 2.0716 -1.3422 -2.8435
C -0.3640 -0.5927 1.2169
C 2.0551 -1.6202 -1.5288
C -1.0642 -0.1088 -0.0539
H -1.8782 -0.8033 -0.2770
S 0.5450 -2.0707 0.7434
H -0.4263 -0.0668 -2.1380
F 2.8453 -0.7327 -0.9294
H -2.5307 1.2207 0.7828
H -1.9555 1.7245 -0.7978
O 0.5357 0.3807 1.7106
H -1.0786 -0.8681 2.0000
F 2.6092 -2.8266 -1.3746
H 0.0208 2.4932 0.1786

Vibrational wavenumbers, cm⁻¹: 37, 63, 118, 176, 194, 249, 278, 292, 340, 372, 390, 402, 488, 535, 554, 588, 601, 672, 709, 753, 792, 846, 859, 901, 922, 939, 952, 1014, 1024, 1064, 1076, 1097, 1151, 1168, 1188, 1192, 1208, 1247, 1272, 1276, 1298, 1314, 1328, 1356, 1362, 1380, 1393, 1409, 1414, 1490, 1492, 1503, 1508, 3011, 3019, 3035, 3050, 3065, 3085, 3096, 3122, 3148, 3535
Zero-point energy: 4.861 eV
Entropy at 298.15 K (vibrations below 60 cm^-1 counted as 60): 437.2 J/(mol K)
Rotational constants (GHz): 1.374, 0.473, 0.439

FC(F)(F)[C@@H]1C[C@@H]2CNCO[C@H]2S1, C7H10F3NOS:

23
C7H10F3NOS
H 1.3277 -0.0309 -1.2452
O -0.9039 -0.4513 2.0886
H 0.8333 0.1332 3.0306
H 0.1805 1.0305 -2.0639
N -0.0413 1.8048 2.2034
H -0.9475 2.2525 2.1577
H -1.2799 0.9850 -0.0349
C 0.5273 1.7025 0.8572
H 1.5753 1.4043 0.9512
H -0.7071 0.6355 3.7798
H 0.5056 2.6850 0.3880
S -1.0752 -1.8499 -0.1838
C -0.2478 -0.6203 0.8619
F -0.4967 -2.9850 -2.9633
F 1.3617 -2.3322 -2.0912
C 0.2744 0.2483 -1.3129
C -0.5563 -0.9862 -1.7115
H 0.7845 -0.9481 1.0484
F 0.5267 -1.2654 -3.7652
C -0.1699 0.5283 2.8436
C -0.2377 0.6622 0.0501
H -1.4500 -0.6951 -2.2616
C 0.2161 -1.9075 -2.6270

Vibrational wavenumbers, cm⁻¹: 32, 70, 119, 169, 195, 249, 286, 290, 354, 370, 385, 426, 487, 508, 526, 544, 588, 640, 680, 746, 782, 823, 890, 906, 934, 968, 986, 1006, 1063, 1095, 1109, 1126, 1150, 1152, 1181, 1189, 1210, 1252, 1274, 1281, 1297, 1311, 1343, 1354, 1356, 1391, 1398, 1411, 1416, 1493, 1501, 1506, 1509, 2969, 3023, 3027, 3037, 3056, 3089, 3101, 3119, 3154, 3531
Zero-point energy: 4.862 eV
Entropy at 298.15 K (vibrations below 60 cm^-1 counted as 60): 437.5 J/(mol K)
Rotational constants (GHz): 1.671, 0.411, 0.363

FC(F)(F)[C@@H]1C[C@H]2CNCO[C@H]2S1, C7H10F3NOS:

23
C7H10F3NOS
C 0.0809 0.1393 0.6803
F 0.1916 3.1615 -0.0263
H 0.5630 -3.5826 0.0180
C -0.4346 -0.8883 1.6936
H 1.4846 -2.6211 1.2045
H 0.4083 1.0331 1.2130
H -0.6124 1.1524 -2.4619
N -0.5370 -2.2400 1.1574
H -1.3540 -0.3599 -0.8442
C 0.6677 -2.6037 0.4748
C 1.2766 -0.4174 -0.0907
S 1.5422 0.6999 -1.4770
C -0.1761 1.3102 -1.4775
H 2.1868 -0.4344 0.5178
C -0.9286 0.5352 -0.3918
C -0.2176 2.8064 -1.2478
H -1.7446 1.1307 0.0169
H -1.4047 -0.5840 2.0853
F -1.4742 3.2597 -1.3851
H -1.3222 -2.3189 0.5246
F 0.5361 3.4630 -2.1323
H 0.2561 -0.9247 2.5390
O 1.0119 -1.7164 -0.5906

Vibrational wavenumbers, cm⁻¹: 61, 69, 112, 172, 179, 244, 283, 290, 346, 377, 392, 407, 516, 531, 552, 589, 614, 679, 698, 774, 792, 846, 853, 866, 915, 939, 962, 1016, 1021, 1048, 1084, 1096, 1142, 1163, 1187, 1193, 1212, 1221, 1268, 1279, 1302, 1315, 1331, 1355, 1362, 1379, 1390, 1406, 1414, 1490, 1491, 1502, 1508, 3012, 3023, 3039, 3065, 3078, 3096, 3102, 3118, 3144, 3535
Zero-point energy: 4.863 eV
Entropy at 298.15 K (vibrations below 60 cm^-1 counted as 60): 437.1 J/(mol K)
Rotational constants (GHz): 1.553, 0.458, 0.400

FC(F)(F)[C@@H]1C[C@@H]2[C@H]3CCC[C@H]3CCO[C@@H]2C1, C13H19F3O:

36
C13H19F3O
F -3.3652 2.7208 0.4055
H 0.6495 -0.6708 2.4405
C -0.8800 -0.1590 -1.3140
H 3.9194 -1.2860 0.6024
H 2.9972 -0.6486 3.0278
H 2.5952 -1.8203 -1.7537
H 0.9635 1.0520 2.5838
H 0.8818 1.3463 0.2313
H 1.8626 0.0668 -3.0455
H 2.4194 -2.0767 1.0885
H -1.7771 1.7740 -1.3859
C 2.7095 -0.1893 2.0832
F -4.3576 1.2092 1.5759
C 1.0993 -0.5258 -2.5423
C 0.9010 0.2914 0.5108
C 2.8805 -1.1062 0.8785
C -1.5878 0.4501 0.9648
H 1.0220 -2.0689 -1.0333
C -2.1128 0.7362 -1.3434
H -1.2799 1.4806 1.1566
O 0.1160 0.4114 -2.1334
H -3.2707 -0.5067 -0.0064
C -3.8342 1.4665 0.3679
C 2.0966 -0.3901 -0.2240
C -2.7744 0.4665 0.0023
C -0.4755 -0.2817 0.1898
H 0.6658 -1.2197 -3.2722
H 3.3158 0.7095 1.9496
H -0.4878 -1.3389 0.4709
C 1.2236 0.1586 2.0177
C 1.7112 -1.2954 -1.3826
H -1.1356 -1.1521 -1.7040
H -2.7547 0.5455 -2.1998
H -1.8207 -0.0111 1.9221
F -4.8483 1.4546 -0.5092
H 2.7324 0.4078 -0.6201

Vibrational wavenumbers, cm⁻¹: 38, 57, 72, 82, 134, 179, 212, 219, 272, 274, 288, 312, 334, 365, 413, 419, 457, 485, 542, 559, 581, 585, 605, 632, 656, 703, 773, 849, 861, 866, 881, 898, 906, 939, 945, 952, 970, 1000, 1012, 1034, 1039, 1043, 1078, 1084, 1101, 1115, 1134, 1149, 1175, 1180, 1184, 1202, 1206, 1208, 1251, 1257, 1263, 1273, 1278, 1288, 1306, 1311, 1322, 1330, 1340, 1342, 1348, 1351, 1355, 1357, 1362, 1394, 1404, 1409, 1418, 1436, 1491, 1493, 1495, 1497, 1509, 1512, 1514, 2982, 2994, 3011, 3020, 3023, 3025, 3032, 3040, 3046, 3054, 3057, 3066, 3067, 3091, 3096, 3096, 3104, 3119, 3132
Zero-point energy: 8.444 eV
Entropy at 298.15 K (vibrations below 60 cm^-1 counted as 60): 502.1 J/(mol K)
Rotational constants (GHz): 0.902, 0.268, 0.223